## Bond dissociation enthalpies, computed (gas phase, 298.15 K, ±0.6 kcal/mol)

### CC(=O)Cc1cccc(C(N)=O)c1

| bond | radicals formed | bond dissociation enthalpy (kcal/mol) |
| --- | --- | --- |
| C-C | C[C]=O + [CH2]c1cccc(C(N)=O)c1 | 71.7 |
| C-H | CC(=O)[CH]c1cccc(C(N)=O)c1 + [H] | 84.7 |
| C-C | [CH3] + NC(=O)c1cccc(C[C]=O)c1 | 85.0 |
| C-H | [CH2]C(=O)Cc1cccc(C(N)=O)c1 + [H] | 96.4 |
| C-C | [CH2]C(C)=O + NC(=O)c1c[c]ccc1 | 97.6 |
| C-N | CC(=O)Cc1cccc([C]=O)c1 + [NH2] | 98.4 |
| C-C | CC(=O)Cc1c[c]ccc1 + N[C]=O | 100.9 |
| N-H | CC(=O)Cc1cccc(C([NH])=O)c1 + [H] | 110.7 |
| C-H | CC(=O)Cc1cc[c]c(C(N)=O)c1 + [H] | 111.2 |
| C-H | CC(=O)Cc1[c]c(C(N)=O)ccc1 + [H] | 111.5 |
| C-H | CC(=O)Cc1c[c]cc(C(N)=O)c1 + [H] | 112.8 |
| C-H | CC(=O)Cc1[c]ccc(C(N)=O)c1 + [H] | 112.9 |

### CC(=O)Cc1cccc(OC(F)(F)F)c1

| bond | radicals formed | bond dissociation enthalpy (kcal/mol) |
| --- | --- | --- |
| C-C | C[C]=O + [CH2]c1cccc(OC(F)(F)F)c1 | 71.4 |
| C-O | CC(=O)Cc1cccc([O])c1 + F[C](F)F | 81.6 |
| C-H | CC(=O)[CH]c1cccc(OC(F)(F)F)c1 + [H] | 84.4 |
| C-C | [CH3] + O=[C]Cc1cccc(OC(F)(F)F)c1 | 85.1 |
| C-H | [CH2]C(=O)Cc1cccc(OC(F)(F)F)c1 + [H] | 96.4 |
| C-C | [CH2]C(C)=O + FC(F)(F)Oc1c[c]ccc1 | 97.6 |
| C-O | CC(=O)Cc1c[c]ccc1 + [O]C(F)(F)F | 110.5 |
| C-H | CC(=O)Cc1c[c]cc(OC(F)(F)F)c1 + [H] | 113.1 |
| C-H | CC(=O)Cc1[c]ccc(OC(F)(F)F)c1 + [H] | 113.6 |
| C-H | CC(=O)Cc1[c]c(OC(F)(F)F)ccc1 + [H] | 114.2 |
| C-H | CC(=O)Cc1cc[c]c(OC(F)(F)F)c1 + [H] | 114.7 |
| C-F | CC(=O)Cc1cccc(O[C](F)F)c1 + [F] | 127.2 |

### CC(=O)Cc1cccc(S)c1

| bond | radicals formed | bond dissociation enthalpy (kcal/mol) |
| --- | --- | --- |
| C-C | C[C]=O + [CH2]c1cccc(S)c1 | 71.4 |
| S-H | CC(=O)Cc1cccc([S])c1 + [H] | 80.6 |
| C-H | CC(=O)[CH]c1cccc(S)c1 + [H] | 83.8 |
| C-C | [CH3] + O=[C]Cc1cccc(S)c1 | 85.2 |
| C-S | CC(=O)Cc1c[c]ccc1 + [SH] | 87.9 |
| C-H | [CH2]C(=O)Cc1cccc(S)c1 + [H] | 96.4 |
| C-C | [CH2]C(C)=O + Sc1c[c]ccc1 | 97.1 |
| C-H | CC(=O)Cc1c[c]cc(S)c1 + [H] | 112.7 |
| C-H | CC(=O)Cc1cc[c]c(S)c1 + [H] | 113.3 |
| C-H | CC(=O)Cc1[c]ccc(S)c1 + [H] | 113.4 |
| C-H | CC(=O)Cc1[c]c(S)ccc1 + [H] | 113.5 |

### CC(=O)Nc1cccc(-c2ccccc2)c1

| bond | radicals formed | bond dissociation enthalpy (kcal/mol) |
| --- | --- | --- |
| C-N | C[C]=O + [NH]c1cccc(-c2ccccc2)c1 | 83.2 |
| C-C | [CH3] + O=[C]Nc1cccc(-c2ccccc2)c1 | 87.8 |
| N-H | CC(=O)[N]c1cccc(-c2ccccc2)c1 + [H] | 96.2 |
| C-H | [CH2]C(=O)Nc1cccc(-c2ccccc2)c1 + [H] | 97.8 |
| C-N | CC([NH])=O + [c]1cccc(-c2ccccc2)c1 | 109.7 |
| C-H | CC(=O)Nc1cccc(-c2[c]cccc2)c1 + [H] | 112.4 |
| C-H | CC(=O)Nc1[c]c(-c2ccccc2)ccc1 + [H] | 112.6 |
| C-H | CC(=O)Nc1cccc(-c2c[c]ccc2)c1 + [H] | 112.6 |
| C-H | CC(=O)Nc1c[c]cc(-c2ccccc2)c1 + [H] | 112.7 |
| C-H | CC(=O)Nc1cccc(-c2cc[c]cc2)c1 + [H] | 112.9 |
| C-H | CC(=O)Nc1cc[c]c(-c2ccccc2)c1 + [H] | 113.1 |
| C-H | CC(=O)Nc1[c]ccc(-c2ccccc2)c1 + [H] | 113.3 |
| C-C | CC(=O)Nc1c[c]ccc1 + [c]1ccccc1 | 118.1 |

### CC(=O)Nc1cccc(C)c1

| bond | radicals formed | bond dissociation enthalpy (kcal/mol) |
| --- | --- | --- |
| C-N | C[C]=O + Cc1cccc([NH])c1 | 82.7 |
| C-C | [CH3] + Cc1cccc(N[C]=O)c1 | 87.6 |
| C-H | [CH2]c1cccc(NC(C)=O)c1 + [H] | 89.7 |
| N-H | CC(=O)[N]c1cccc(C)c1 + [H] | 95.9 |
| C-H | [CH2]C(=O)Nc1cccc(C)c1 + [H] | 97.9 |
| C-C | CC(=O)Nc1c[c]ccc1 + [CH3] | 103.2 |
| C-N | CC([NH])=O + Cc1c[c]ccc1 | 109.5 |
| C-H | CC(=O)Nc1c[c]cc(C)c1 + [H] | 112.6 |
| C-H | CC(=O)Nc1[c]c(C)ccc1 + [H] | 112.9 |
| C-H | CC(=O)Nc1[c]ccc(C)c1 + [H] | 113.2 |
| C-H | CC(=O)Nc1cc[c]c(C)c1 + [H] | 113.3 |

### CC(=O)Nc1cccc(C=O)c1

| bond | radicals formed | bond dissociation enthalpy (kcal/mol) |
| --- | --- | --- |
| C-N | C[C]=O + [NH]c1cccc(C=O)c1 | 84.0 |
| C-C | [CH3] + O=[C]Nc1cccc(C=O)c1 | 88.4 |
| C-H | CC(=O)Nc1cccc([C]=O)c1 + [H] | 91.3 |
| N-H | CC(=O)[N]c1cccc(C=O)c1 + [H] | 97.7 |
| C-H | [CH2]C(=O)Nc1cccc(C=O)c1 + [H] | 98.4 |
| C-C | CC(=O)Nc1c[c]ccc1 + [CH]=O | 99.5 |
| C-N | CC([NH])=O + O=Cc1c[c]ccc1 | 110.3 |
| C-H | CC(=O)Nc1c[c]cc(C=O)c1 + [H] | 113.0 |
| C-H | CC(=O)Nc1[c]ccc(C=O)c1 + [H] | 113.3 |
| C-H | CC(=O)Nc1cc[c]c(C=O)c1 + [H] | 114.1 |
| C-H | CC(=O)Nc1[c]c(C=O)ccc1 + [H] | 114.2 |

### CC(=O)Nc1cccc(CCl)c1

| bond | radicals formed | bond dissociation enthalpy (kcal/mol) |
| --- | --- | --- |
| C-Cl | [CH2]c1cccc(NC(C)=O)c1 + [Cl] | 71.7 |
| C-N | C[C]=O + [NH]c1cccc(CCl)c1 | 83.2 |
| C-H | CC(=O)Nc1cccc([CH]Cl)c1 + [H] | 86.3 |
| C-C | [CH3] + O=[C]Nc1cccc(CCl)c1 | 88.1 |
| N-H | CC(=O)[N]c1cccc(CCl)c1 + [H] | 96.5 |
| C-H | [CH2]C(=O)Nc1cccc(CCl)c1 + [H] | 97.9 |
| C-C | CC(=O)Nc1c[c]ccc1 + [CH2]Cl | 100.7 |
| C-N | CC([NH])=O + ClCc1c[c]ccc1 | 109.9 |
| C-H | CC(=O)Nc1c[c]cc(CCl)c1 + [H] | 112.9 |
| C-H | CC(=O)Nc1[c]ccc(CCl)c1 + [H] | 113.2 |
| C-H | CC(=O)Nc1[c]c(CCl)ccc1 + [H] | 113.5 |
| C-H | CC(=O)Nc1cc[c]c(CCl)c1 + [H] | 113.9 |

### CC(=O)Nc1cccc(Cc2ccccc2)c1

| bond | radicals formed | bond dissociation enthalpy (kcal/mol) |
| --- | --- | --- |
| C-N | C[C]=O + [NH]c1cccc(Cc2ccccc2)c1 | 82.8 |
| C-H | CC(=O)Nc1cccc([CH]c2ccccc2)c1 + [H] | 83.3 |
| C-C | [CH3] + O=[C]Nc1cccc(Cc2ccccc2)c1 | 87.7 |
| C-C | CC(=O)Nc1c[c]ccc1 + [CH2]c1ccccc1 | 90.8 |
| C-C | [CH2]c1cccc(NC(C)=O)c1 + [c]1ccccc1 | 90.8 |
| N-H | CC(=O)[N]c1cccc(Cc2ccccc2)c1 + [H] | 95.8 |
| C-H | [CH2]C(=O)Nc1cccc(Cc2ccccc2)c1 + [H] | 97.9 |
| C-N | CC([NH])=O + [c]1cccc(Cc2ccccc2)c1 | 109.8 |
| C-H | CC(=O)Nc1c[c]cc(Cc2ccccc2)c1 + [H] | 112.4 |
| C-H | CC(=O)Nc1cccc(Cc2c[c]ccc2)c1 + [H] | 112.4 |
| C-H | CC(=O)Nc1cccc(Cc2[c]cccc2)c1 + [H] | 112.5 |
| C-H | CC(=O)Nc1cccc(Cc2cc[c]cc2)c1 + [H] | 112.8 |
| C-H | CC(=O)Nc1cc[c]c(Cc2ccccc2)c1 + [H] | 113.2 |
| C-H | CC(=O)Nc1[c]c(Cc2ccccc2)ccc1 + [H] | 113.3 |
| C-H | CC(=O)Nc1[c]ccc(Cc2ccccc2)c1 + [H] | 113.3 |